**Molecules in contact (computed, gas phase, best geometry found, against the relaxed molecules far apart, machine-learned potential, ±0.4 kJ/mol)**

pair	binding energy (kJ/mol)	closest contact
chloride, [Cl-] with [SiH4]	36.7	Cl···Si 2.87 Å
C=NCC(=C)C with ethanol, CCO	32.3	N···H 1.92 Å
C=CC=C=O with acetamide, CC(N)=O	22.0	H···O 2.25 Å
C/N=C/C=O with acetaldehyde, CC=O	20.3	H···O 2.43 Å
ClCC1CC1 with formamide, NC=O	30.5	H···O 2.31 Å
FC(F)C1C=C1 with hydrogen sulfide, S	11.5	F···H 2.40 Å